Isomers (computed, gas phase, 298.15 K)

**C11H20O (±0.9 kJ/mol)**

| isomer | enthalpy above the lowest of these (kJ/mol) |
| --- | --- |
| C=CO[C@H]1CC[C@@H](C(C)C)[C@H]1C | 8.4 |
| C=CO[C@H]1CC[C@H](C(C)C)[C@H]1C | 5.9 |
| C=CO[C@H]1CC[C@H](C(C)C)[C@@H]1C | 4.6 |
| C=CO[C@H]1CC[C@@H](C(C)C)[C@@H]1C | 0.0 |

**C11H12N2 (±2 kJ/mol)**

| isomer | enthalpy above the lowest of these (kJ/mol) |
| --- | --- |
| CN(C)/C=C/c1ccc(C#N)cc1 | 99.2 |
| CC(C)c1ccc2nccnc2c1 | 0.0 |

**C12H12O3 (±1 kJ/mol)**

| isomer | enthalpy above the lowest of these (kJ/mol) |
| --- | --- |
| O=C(O)/C=C\[C@H]1C[C@@H]1Oc1ccccc1 | 2.5 |
| O=C(O)/C=C/[C@H]1C[C@H]1Oc1ccccc1 | 2.0 |
| O=C(O)/C=C\[C@H]1C[C@H]1Oc1ccccc1 | 0.3 |
| O=C(O)/C=C/[C@H]1C[C@@H]1Oc1ccccc1 | 0.0 |